# Calculated bonds broken and formed (gas phase, 298.15 K, bond dissociation enthalpies in kJ/mol, ±2 kJ/mol)

NCc1cnccc1O + ClCl -> NCl + Oc1ccncc1CCl: ΔH 12.8 kJ/mol
  broken: N-C in NCc1cnccc1O 331.4, Cl-Cl in ClCl 242.0
  formed: N-Cl in NCl 256.4, C-Cl in Oc1ccncc1CCl 304.2